## Bonds broken and formed, calculated (isolated molecules, 298.15 K, bond dissociation enthalpies in kJ/mol, ±2 kJ/mol)

COCC(=O)C(=O)NC(C)=O + ClCl → COCC(=O)Cl + CC(=O)NC(=O)Cl
Broken: C-C in COCC(=O)C(=O)NC(C)=O 323, Cl-Cl in ClCl 242
Formed: C-Cl in COCC(=O)Cl 351, C-Cl in CC(=O)NC(=O)Cl 348
ΔH = 565 - 699 = -134 kJ/mol

CP(C)C(=O)C=O + N → CP(C)N + O=CC=O
Broken: P-C in CP(C)C(=O)C=O 267, N-H in N 449
Formed: P-N in CP(C)N 343, C-H in O=CC=O 367
ΔH = 716 - 710 = 6 kJ/mol